Calculated isomers (gas phase, 298.15 K)

C19H14N2S (±0.04 eV):

| isomer | enthalpy above the lowest of these (eV) |
| --- | --- |
| c1ccc(CSc2cccc3ccc4ncncc4c23)cc1 | 0.063 |
| c1ccc2c(SCc3cccc4ncccc34)nccc2c1 | 0.000 |

C14H16N6O4 (±0.015 eV):

| isomer | enthalpy above the lowest of these (eV) |
| --- | --- |
| Cn1nc2ccc([N+](=O)[O-])c(C(=O)N[C@H]3CCC[C@@H]3/C=N/O)c2n1 | 0.018 |
| Cn1nc2ccc([N+](=O)[O-])c(C(=O)N[C@H]3CCC[C@H]3/C=N/O)c2n1 | 0.001 |
| Cn1nc2ccc([N+](=O)[O-])c(C(=O)N[C@H]3CCC[C@@H]3/C=N\O)c2n1 | 0.000 |

C9H17ClOSi (±0.02 eV):

| isomer | enthalpy above the lowest of these (eV) |
| --- | --- |
| C=C[C@H](Cl)OC/C=C/[Si](C)(C)C | 1.808 |
| C=C[C@H](CCl)O/C=C/[Si](C)(C)C | 1.693 |
| C=C(CCl)CO/C=C/[Si](C)(C)C | 1.655 |
| C[Si](C)(C)[C@H]1CC[C@@H](CCl)C1=O | 0.000 |

C9H14O2 (±0.009 eV):

| isomer | enthalpy above the lowest of these (eV) |
| --- | --- |
| C=C[C@H]1CCC[C@H](C(C)=O)O1 | 0.059 |
| C=C[C@H]1CCC[C@@H](C(C)=O)O1 | 0.000 |

C4H4N2O2 (±0.008 eV):

| isomer | enthalpy above the lowest of these (eV) |
| --- | --- |
| N#C[C@H]1O[C@H]1C(N)=O | 0.001 |
| N#C[C@H]1O[C@@H]1C(N)=O | 0.000 |

C13H15F6NO2S (±0.014 eV):

| isomer | enthalpy above the lowest of these (eV) |
| --- | --- |
| Cc1c(C[C@]2(C)NC[C@H](OC(F)(F)F)CS2)coc1C(F)(F)F | 0.014 |
| Cc1c(C[C@]2(C)NC[C@@H](OC(F)(F)F)CS2)coc1C(F)(F)F | 0.000 |

C7H14OS (±0.008 eV):

| isomer | enthalpy above the lowest of these (eV) |
| --- | --- |
| CC[C@H]1C[C@@H](SC)CO1 | 0.022 |
| CC[C@H]1C[C@H](SC)CO1 | 0.000 |

C10H18OS (±0.01 eV):

| isomer | enthalpy above the lowest of these (eV) |
| --- | --- |
| C=C[C@H](CCO)S/C=C/C(C)C | 0.013 |
| C=C[C@H](CCO)S/C=C\C(C)C | 0.000 |